Computed electron affinities of radicals (gas phase, 298.15 K, machine-learned potential, ±0.5 kcal/mol)

radical,anion,electron affinity (kcal/mol)
CC([CH]C#N)N(C)C,CC([CH-]C#N)N(C)C,36.7
N[CH]S(=O)(=O)NCCO,N[CH-]S(=O)(=O)NCCO,40.8
N#C[C]1CCN(C#N)C1,N#C[C-]1CCN(C#N)C1,46.3
C=C[CH]C(=O)CP(C)C,C=C[CH-]C(=O)CP(C)C,46.5
C=CCC[CH]C(=O)OO,C=CCC[CH-]C(=O)OO,49.6
C=CCC(=O)[CH]P(C)C,C=CCC(=O)[CH-]P(C)C,50.9
C=CCCCC(=O)O[O],C=CCCCC(=O)O[O-],52.4
C#CC(=O)[CH]COC,C#CC(=O)[CH-]COC,55.1
NCS(=O)(=O)NCC[O],NCS(=O)(=O)NCC[O-],73.1
NCS(=O)(=O)[N]CCO,NCS(=O)(=O)[N-]CCO,76.0
[C]#CC(=O)CCOC,[C-]#CC(=O)CCOC,86.4
[O]P(=O)(O)OCCO,O=P([O-])(O)OCCO,108.8